# Computed conformers (isolated molecules, atoms numbered as in the SMILES, hydrogens last, ±0.4 kJ/mol)

## C=C(F)CO/C=C/c1ccc(N)cc1

| conformer | shape | ΔE (kJ/mol) |
| --- | --- | --- |
| 1 | C1-C2-C4-O5 0°; C2-C4-O5-C6 -178°; C4-O5-C6-C7 -1°; C6-C7-C8-C9 157°; C10-C11-N12-H23 156° | 0.00 |
| 2 | C1-C2-C4-O5 1°; C2-C4-O5-C6 84°; C4-O5-C6-C7 -9°; C6-C7-C8-C9 153°; C10-C11-N12-H23 -27° | 1.98 |
| 3 | C1-C2-C4-O5 2°; C2-C4-O5-C6 78°; C4-O5-C6-C7 -175°; C6-C7-C8-C9 159°; C10-C11-N12-H23 -26° | 4.26 |
| 4 | C1-C2-C4-O5 -2°; C2-C4-O5-C6 -77°; C4-O5-C6-C7 170°; C6-C7-C8-C9 168°; C10-C11-N12-H23 -26° | 4.29 |
| 5 | C1-C2-C4-O5 131°; C2-C4-O5-C6 -78°; C4-O5-C6-C7 3°; C6-C7-C8-C9 27°; C10-C11-N12-H23 -157° | 5.49 |

## CN[C@@H]1CC[C@@H](Oc2ccns2)C[C@H]1S[C@@H](C)Oc1ncns1

| conformer | shape | ΔE (kJ/mol) |
| --- | --- | --- |
| 1 | C1-N2-C3-C4 -73°; C5-C6-O7-C8 -81°; C6-O7-C8-C9 174°; C13-C14-S15-C16 -86°; C14-S15-C16-C17 171°; N2 on C3 equatorial; O7 on C6 equatorial; S15 on C14 equatorial | 0.00 |
| 2 | C1-N2-C3-C4 62°; C5-C6-O7-C8 -165°; C6-O7-C8-C9 10°; C13-C14-S15-C16 -55°; C14-S15-C16-C17 -173°; N2 on C3 equatorial; O7 on C6 equatorial; S15 on C14 equatorial | 9.30 |
| 3 | C1-N2-C3-C4 -76°; C5-C6-O7-C8 -161°; C6-O7-C8-C9 3°; C13-C14-S15-C16 79°; C14-S15-C16-C17 -55°; N2 on C3 equatorial; O7 on C6 equatorial; S15 on C14 equatorial | 11.85 |
| 4 | C1-N2-C3-C4 -64°; C5-C6-O7-C8 -162°; C6-O7-C8-C9 5°; C13-C14-S15-C16 -137°; C14-S15-C16-C17 88°; N2 on C3 equatorial; O7 on C6 equatorial; S15 on C14 equatorial | 13.73 |
| 5 | C1-N2-C3-C4 -87°; C5-C6-O7-C8 -160°; C6-O7-C8-C9 -168°; C13-C14-S15-C16 -164°; C14-S15-C16-C17 74°; N2 on C3 equatorial; O7 on C6 equatorial; S15 on C14 equatorial | 14.86 |

## CN[C@@H]1CC[C@H](Oc2ccns2)C[C@@H]1S[C@@H](C)Oc1ncns1

| conformer | shape | ΔE (kJ/mol) |
| --- | --- | --- |
| 1 | C1-N2-C3-C4 -130°; C5-C6-O7-C8 80°; C6-O7-C8-C9 -171°; C13-C14-S15-C16 139°; C14-S15-C16-C17 -64°; N2 on C3 axial; O7 on C6 equatorial; S15 on C14 equatorial | 0.00 |
| 2 | C1-N2-C3-C4 -54°; C5-C6-O7-C8 77°; C6-O7-C8-C9 6°; C13-C14-S15-C16 -165°; C14-S15-C16-C17 180°; N2 on C3 axial; O7 on C6 equatorial; S15 on C14 equatorial | 8.19 |
| 3 | C1-N2-C3-C4 75°; C5-C6-O7-C8 162°; C6-O7-C8-C9 167°; C13-C14-S15-C16 74°; C14-S15-C16-C17 162°; N2 on C3 axial; O7 on C6 equatorial; S15 on C14 equatorial | 9.85 |
| 4 | C1-N2-C3-C4 -73°; C5-C6-O7-C8 79°; C6-O7-C8-C9 3°; C13-C14-S15-C16 93°; C14-S15-C16-C17 177°; N2 on C3 axial; O7 on C6 equatorial; S15 on C14 equatorial | 10.28 |
| 5 | C1-N2-C3-C4 -81°; C5-C6-O7-C8 161°; C6-O7-C8-C9 -4°; C13-C14-S15-C16 -70°; C14-S15-C16-C17 89°; N2 on C3 axial; O7 on C6 equatorial; S15 on C14 equatorial | 10.88 |

## C[C@@H]([C@@H]1CCCO1)[C@@]1(NO)CCC[C@@H](C=O)C1

| conformer | shape | ΔE (kJ/mol) |
| --- | --- | --- |
| 1 | C1-C2-C3-C4 -36°; C1-C2-C8-N9 -163°; C2-C8-N9-O10 -69°; C8-N9-O10-H30 99°; C13-C14-C15-O16 3°; C2 on C8 equatorial; N9 on C8 axial; C15 on C14 equatorial; hydrogen bond O10-H···O7 1.88 Å | 0.00 |
| 2 | C1-C2-C3-C4 -66°; C1-C2-C8-N9 -95°; C2-C8-N9-O10 56°; C8-N9-O10-H30 125°; C13-C14-C15-O16 122°; C2 on C8 equatorial; N9 on C8 axial; C15 on C14 equatorial; hydrogen bond N9-H···O7 2.13 Å | 3.96 |
| 3 | C1-C2-C3-C4 -50°; C1-C2-C8-N9 -176°; C2-C8-N9-O10 79°; C8-N9-O10-H30 -78°; C13-C14-C15-O16 2°; C2 on C8 equatorial; N9 on C8 axial; C15 on C14 equatorial; hydrogen bond O10-H···O7 1.78 Å | 10.09 |
| 4 | C1-C2-C3-C4 42°; C1-C2-C8-N9 -68°; C2-C8-N9-O10 -65°; C8-N9-O10-H30 -126°; C13-C14-C15-O16 1°; C2 on C8 equatorial; N9 on C8 axial; C15 on C14 equatorial | 14.97 |
| 5 | C1-C2-C3-C4 -45°; C1-C2-C8-N9 -39°; C2-C8-N9-O10 -76°; C8-N9-O10-H30 129°; C13-C14-C15-O16 -1°; C2 on C8 equatorial; N9 on C8 axial; C15 on C14 equatorial | 16.54 |

## C[C@@H]([C@H]1CCCO1)[C@@]1(NO)CCC[C@@H](C=O)C1

| conformer | shape | ΔE (kJ/mol) |
| --- | --- | --- |
| 1 | C1-C2-C3-C4 -54°; C1-C2-C8-N9 -164°; C2-C8-N9-O10 -51°; C8-N9-O10-H30 -124°; C13-C14-C15-O16 123°; C2 on C8 equatorial; N9 on C8 axial; C15 on C14 equatorial | 0.00 |
| 2 | C1-C2-C3-C4 78°; C1-C2-C8-N9 -165°; C2-C8-N9-O10 -58°; C8-N9-O10-H30 71°; C13-C14-C15-O16 118°; C2 on C8 equatorial; N9 on C8 axial; C15 on C14 equatorial; hydrogen bond O10-H···O7 1.83 Å | 10.48 |
| 3 | C1-C2-C3-C4 -54°; C1-C2-C8-N9 -51°; C2-C8-N9-O10 -171°; C8-N9-O10-H30 -129°; C13-C14-C15-O16 121°; C2 on C8 equatorial; N9 on C8 axial; C15 on C14 equatorial; hydrogen bond N9-H···O7 2.05 Å | 10.66 |
| 4 | C1-C2-C3-C4 -50°; C1-C2-C8-N9 -165°; C2-C8-N9-O10 96°; C8-N9-O10-H30 -65°; C13-C14-C15-O16 121°; C2 on C8 equatorial; N9 on C8 axial; C15 on C14 equatorial; hydrogen bond O10-H···O7 1.89 Å | 12.04 |
| 5 | C1-C2-C3-C4 -65°; C1-C2-C8-N9 67°; C2-C8-N9-O10 56°; C8-N9-O10-H30 125°; C13-C14-C15-O16 129° | 20.21 |

## Cl[C@@H](CCc1ccco1)Oc1ccccc1

| conformer | shape | ΔE (kJ/mol) |
| --- | --- | --- |
| 1 | Cl1-C2-C3-C4 179°; C2-C3-C4-C5 54°; C3-C4-C5-C6 -104°; Cl1-C2-O10-C11 83°; C2-O10-C11-C12 166° | 0.00 |
| 2 | Cl1-C2-C3-C4 -179°; C2-C3-C4-C5 60°; C3-C4-C5-C6 100°; Cl1-C2-O10-C11 81°; C2-O10-C11-C12 -11° | 3.41 |
| 3 | Cl1-C2-C3-C4 -176°; C2-C3-C4-C5 175°; C3-C4-C5-C6 112°; Cl1-C2-O10-C11 77°; C2-O10-C11-C12 -7° | 5.45 |
| 4 | Cl1-C2-C3-C4 -169°; C2-C3-C4-C5 -66°; C3-C4-C5-C6 123°; Cl1-C2-O10-C11 83°; C2-O10-C11-C12 164° | 5.53 |